## Reaction enthalpies from bond strengths (calculated, gas phase, 298.15 K, bond dissociation enthalpies in kcal/mol, from a machine-learned potential, ±0.5 kcal/mol)

O=CCOC(=O)C(O)CO + ClCl (chlorine) -> Cl (hydrogen chloride) + O=CCOC(=O)C(O)C(O)Cl: ΔH -30.6 kcal/mol
  broken: H-C in O=CCOC(=O)C(O)CO 97.6, Cl-Cl in ClCl (chlorine) 57.8
  formed: H-Cl in Cl (hydrogen chloride) 103.0, C-Cl in O=CCOC(=O)C(O)C(O)Cl 83.0

O=CC1CCCC(O)N1 + C (methane) -> CC(=O)C1CCCC(O)N1 + [H][H] (hydrogen): ΔH 5.5 kcal/mol
  broken: C-H in O=CC1CCCC(O)N1 89.2, C-H in C (methane) 104.7
  formed: C-C in CC(=O)C1CCCC(O)N1 84.3, H-H in [H][H] (hydrogen) 104.1

C#Cc1cccc(Cl)n1 + ClCl (chlorine) -> C#Cc1nc(Cl)ccc1Cl + Cl (hydrogen chloride): ΔH -26.9 kcal/mol
  broken: C-H in C#Cc1cccc(Cl)n1 114.9, Cl-Cl in ClCl (chlorine) 57.8
  formed: C-Cl in C#Cc1nc(Cl)ccc1Cl 96.6, H-Cl in Cl (hydrogen chloride) 103.0

O=C(O)Cc1cccc(COc2ccccc2)c1 + [H][H] (hydrogen) -> Cc1cccc(CC(=O)O)c1 + Oc1ccccc1 (phenol): ΔH -18.5 kcal/mol
  broken: C-O in O=C(O)Cc1cccc(COc2ccccc2)c1 54.7, H-H in [H][H] (hydrogen) 104.1
  formed: C-H in Cc1cccc(CC(=O)O)c1 89.7, O-H in Oc1ccccc1 (phenol) 87.6

CCSCC(F)(F)F + O (water) -> OCSCC(F)(F)F + C (methane): ΔH 7.7 kcal/mol
  broken: C-C in CCSCC(F)(F)F 83.5, O-H in O (water) 118.6
  formed: C-O in OCSCC(F)(F)F 89.7, C-H in C (methane) 104.7

FC(F)(F)C=Cc1ccc(C(F)(F)F)cc1 + C (methane) -> CC=Cc1ccc(C(F)(F)F)cc1 + FC(F)F (fluoroform): ΔH 5.0 kcal/mol
  broken: C-C in FC(F)(F)C=Cc1ccc(C(F)(F)F)cc1 108.8, C-H in C (methane) 104.7
  formed: C-C in CC=Cc1ccc(C(F)(F)F)cc1 101.9, C-H in FC(F)F (fluoroform) 106.6